Electron affinities of radicals, calculated (isolated molecules, 298.15 K, from a machine-learned potential, ±0.6 kcal/mol):

radical: anion; electron affinity (kcal/mol)
[CH2]C(=O)NCC(C)CCc1ccccc1: [CH2-]C(=O)NCC(C)CCc1ccccc1; 41.2
CC(=O)[N]CC(C)CCc1ccccc1: CC(=O)[N-]CC(C)CCc1ccccc1; 66.9